# Computed reaction energies (isolated molecules, 298.15 K, from a machine-learned potential, ±0.8 kcal/mol)

reaction: type, heat of reaction (kcal/mol), Gibbs energy of reaction (kcal/mol), log10 K
- NC1CCC=CC1C1CO1 + BrBr = NC1CCC(Br)C(Br)C1C1CO1: addition of bromine to the C=C bond, -28.9, -16.9, 12.4
- NC1CCC=CC1C1CO1 + ClCl = NC1C(Cl)CC=CC1C1CO1 + Cl: chlorination of a saturated carbon, -30.6, -29.8, 21.8
- NCc1cc2ccc(O)cc2o1 + ClCl = NCc1cc2ccc(O)c(Cl)c2o1 + Cl: chlorination of the aromatic ring, -29.0, -28.3, 20.7
- NCc1cc2ccc(O)cc2o1 + ClCl = NCc1cc2cc(Cl)c(O)cc2o1 + Cl: chlorination of the aromatic ring, -30.3, -29.6, 21.7
- CN(C)C=C(B(O)O)C1CC1 + Cl = CN(C)C(Cl)C(B(O)O)C1CC1: addition of hydrogen chloride to the C=C bond, -10.8, -1.0, 0.8
- CN(C)C=C(B(O)O)C1CC1 + [H][H] = CCCC(=CN(C)C)B(O)O: opening of the three-membered ring with hydrogen, -34.9, -27.4, 20.1
- O=[N+]([O-])c1ccc(-c2ccccc2)cc1 + 3 [H][H] = Nc1ccc(-c2ccccc2)cc1 + 2 O: reduction of the nitro group with hydrogen, -109.0, -106.3, 77.9
- O=[N+]([O-])c1ccc(-c2ccccc2)cc1 + O[N+](=O)[O-] = O=[N+]([O-])c1ccc(-c2cccc([N+](=O)[O-])c2)cc1 + O: nitration of the aromatic ring with nitric acid, -29.5, -28.4, 20.8
- COC(=O)CC(=O)c1cccc(C(N)=O)c1 + ClCl = COC(=O)CC(=O)c1cccc(C(N)=O)c1Cl + Cl: chlorination of the aromatic ring, -20.4, -19.9, 14.6
- COC(=O)CC(=O)c1cccc(C(N)=O)c1 + O = COC(=O)CC(O)(O)c1cccc(C(N)=O)c1: hydration of the carbonyl group, -6.8, 5.0, -3.7
- C=CCC=CC(OC=C)S(C)(=O)=O + ClCl = C=CCC=CC(OC=C)S(=O)(=O)CCl + Cl: chlorination of a saturated carbon, -21.3, -20.5, 15.0
- C=CCC=CC(OC=C)S(C)(=O)=O + Cl = C=COC(C=CCC(C)Cl)S(C)(=O)=O: addition of hydrogen chloride to the C=C bond, -17.7, -6.9, 5.1
- CC(=O)OC(C)CO + ClCl = CC(=O)OC(C)(Cl)CO + Cl: chlorination of a saturated carbon, -28.6, -27.2, 20.0
- CC(=O)OC(C)CO = CC(=O)OC(C)C=O + [H][H]: loss of hydrogen from the alcohol, 20.2, 11.3, -8.3
- C=Cc1ccc(C(F)(F)F)[nH]1 + Br = CC(Br)c1ccc(C(F)(F)F)[nH]1: addition of hydrogen bromide to the C=C bond, -15.7, -4.6, 3.4
- C=Cc1ccc(C(F)(F)F)[nH]1 + O[N+](=O)[O-] = C=Cc1[nH]c(C(F)(F)F)cc1[N+](=O)[O-] + O: nitration of the aromatic ring with nitric acid, -28.5, -27.1, 19.9
- O=[N+]([O-])c1cocc1C1CC1 + ClCl = O=[N+]([O-])c1coc(Cl)c1C1CC1 + Cl: chlorination of the aromatic ring, -25.4, -24.8, 18.2
- O=[N+]([O-])c1cocc1C1CC1 + O[N+](=O)[O-] = O=[N+]([O-])c1occ(C2CC2)c1[N+](=O)[O-] + O: nitration of the aromatic ring with nitric acid, -16.3, -15.1, 11.1
- CS(=O)(=O)C1CCN(c2ccccc2)C(=O)C1 + ClCl = CS(=O)(=O)C1CCN(c2ccccc2Cl)C(=O)C1 + Cl: chlorination of the aromatic ring, -30.1, -29.6, 21.7
- CS(=O)(=O)C1CCN(c2ccccc2)C(=O)C1 + ClCl = O=C1CC(S(=O)(=O)CCl)CCN1c1ccccc1 + Cl: chlorination of a saturated carbon, -23.6, -22.9, 16.8
- CC#CCN=C=N + C = CC#CC + CN=C=N: exchange of groups with methane, 1.7, 0.6, -0.5
- CC#CCN=C=N + C = C#CCN=C=N + CC: exchange of groups with methane, 7.5, 7.7, -5.7
- CSCCc1cccc(CN)c1 + O[N+](=O)[O-] = CSCCc1cc(CN)cc([N+](=O)[O-])c1 + O: nitration of the aromatic ring with nitric acid, -30.7, -29.3, 21.5
- CSCCc1cccc(CN)c1 + ClCl = CSC(Cl)Cc1cccc(CN)c1 + Cl: chlorination of a saturated carbon, -29.6, -29.2, 21.4